Computed reaction enthalpies from bond strengths (gas phase, 298.15 K, bond dissociation enthalpies in kJ/mol, ±2 kJ/mol):

CSc1cccc(N)c1 + chlorine, ClCl → Nc1cccc(SCCl)c1 + hydrogen chloride, Cl
Broken: C-H in CSc1cccc(N)c1 388.1, Cl-Cl in chlorine, ClCl 242.0
Formed: C-Cl in Nc1cccc(SCCl)c1 313.6, H-Cl in hydrogen chloride, Cl 431.1
ΔH = 630.1 - 744.7 = -114.6 kJ/mol

Cc1cccc(C#N)c1 + hydrogen fluoride, F → Cc1cccc(F)c1 + hydrogen cyanide, C#N
Broken: C-C in Cc1cccc(C#N)c1 560.1, F-H in hydrogen fluoride, F 570.3
Formed: C-F in Cc1cccc(F)c1 529.6, C-H in hydrogen cyanide, C#N 528.3
ΔH = 1130.4 - 1057.9 = 72.5 kJ/mol

Cc1cccc(CO)c1 + hydrogen bromide, Br → Cc1cccc(CBr)c1 + water, O
Broken: C-O in Cc1cccc(CO)c1 340.2, Br-H in hydrogen bromide, Br 364.7
Formed: C-Br in Cc1cccc(CBr)c1 245.2, O-H in water, O 496.4
ΔH = 704.9 - 741.6 = -36.7 kJ/mol

Cc1cccc(N)c1 + ammonia, N → Cc1cc(N)ccc1N + hydrogen, [H][H]
Broken: C-H in Cc1cccc(N)c1 474.8, N-H in ammonia, N 448.6
Formed: C-N in Cc1cc(N)ccc1N 431.8, H-H in hydrogen, [H][H] 435.4
ΔH = 923.4 - 867.2 = 56.2 kJ/mol

Cc1cccc(O)c1 + methane, C → CCc1cccc(O)c1 + hydrogen, [H][H]
Broken: C-H in Cc1cccc(O)c1 374.8, C-H in methane, C 438.0
Formed: C-C in CCc1cccc(O)c1 324.3, H-H in hydrogen, [H][H] 435.4
ΔH = 812.8 - 759.7 = 53.1 kJ/mol

Fc1cccc(Cl)c1 + hydrogen peroxide, OO → Oc1ccc(F)cc1Cl + water, O
Broken: C-H in Fc1cccc(Cl)c1 482.9, O-O in hydrogen peroxide, OO 209.5
Formed: C-O in Oc1ccc(F)cc1Cl 477.7, H-O in water, O 496.4
ΔH = 692.4 - 974.1 = -281.7 kJ/mol

NCc1cccc(F)c1 + hydrogen chloride, Cl → NCc1cccc(Cl)c1 + hydrogen fluoride, F
Broken: C-F in NCc1cccc(F)c1 530.3, Cl-H in hydrogen chloride, Cl 431.1
Formed: C-Cl in NCc1cccc(Cl)c1 406.0, F-H in hydrogen fluoride, F 570.3
ΔH = 961.4 - 976.3 = -14.9 kJ/mol

NCc1cccc(N)c1 + chlorine, ClCl → NCCl + Nc1cccc(Cl)c1
Broken: C-C in NCc1cccc(N)c1 397.6, Cl-Cl in chlorine, ClCl 242.0
Formed: C-Cl in NCCl 342.8, C-Cl in Nc1cccc(Cl)c1 405.9
ΔH = 639.6 - 748.7 = -109.1 kJ/mol

Nc1cccc(F)c1 + hydrogen chloride, Cl → Nc1cc(F)ccc1Cl + hydrogen, [H][H]
Broken: C-H in Nc1cccc(F)c1 477.7, Cl-H in hydrogen chloride, Cl 431.1
Formed: C-Cl in Nc1cc(F)ccc1Cl 413.4, H-H in hydrogen, [H][H] 435.4
ΔH = 908.8 - 848.8 = 60.0 kJ/mol